Conformers, computed (gas phase, atoms numbered as in the SMILES, hydrogens last, from a machine-learned potential, ±0.1 kcal/mol)

CCNC(=O)COC:

| conformer | shape | energy above the lowest (kcal/mol) |
| --- | --- | --- |
| 1 | C1-C2-N3-C4 85°; C2-N3-C4-O5 3°; N3-C4-C6-O7 4°; C4-C6-O7-C8 -179° | 0.00 |
| 2 | C1-C2-N3-C4 -150°; C2-N3-C4-O5 1°; N3-C4-C6-O7 2°; C4-C6-O7-C8 -179° | 0.49 |
| 3 | C1-C2-N3-C4 -80°; C2-N3-C4-O5 -3°; N3-C4-C6-O7 16°; C4-C6-O7-C8 83° | 0.58 |
| 4 | C1-C2-N3-C4 87°; C2-N3-C4-O5 2°; N3-C4-C6-O7 20°; C4-C6-O7-C8 82° | 0.64 |
| 5 | C1-C2-N3-C4 -161°; C2-N3-C4-O5 3°; N3-C4-C6-O7 -15°; C4-C6-O7-C8 -84° | 1.09 |

COc1c[nH]c2cc(NC(C)=O)ccc12:

| conformer | shape | energy above the lowest (kcal/mol) |
| --- | --- | --- |
| 1 | C1-O2-C3-C4 0°; C7-C8-N9-C10 2°; C8-N9-C10-C11 178° | 0.00 |
| 2 | C1-O2-C3-C4 108°; C7-C8-N9-C10 2°; C8-N9-C10-C11 177° | 2.02 |
| 3 | C1-O2-C3-C4 0°; C7-C8-N9-C10 177°; C8-N9-C10-C11 -177° | 2.03 |
| 4 | C1-O2-C3-C4 -1°; C7-C8-N9-C10 54°; C8-N9-C10-C11 -1° | 2.84 |
| 5 | C1-O2-C3-C4 110°; C7-C8-N9-C10 178°; C8-N9-C10-C11 -176° | 3.99 |

OCCCCCC(F)F:

| conformer | shape | energy above the lowest (kcal/mol) |
| --- | --- | --- |
| 1 | H10-O1-C2-C3 -179°; O1-C2-C3-C4 -63°; C2-C3-C4-C5 -179°; C3-C4-C5-C6 -180°; C4-C5-C6-C7 -179° | 0.00 |
| 2 | H10-O1-C2-C3 178°; O1-C2-C3-C4 62°; C2-C3-C4-C5 178°; C3-C4-C5-C6 -177°; C4-C5-C6-C7 -68° | 0.44 |
| 3 | H10-O1-C2-C3 176°; O1-C2-C3-C4 76°; C2-C3-C4-C5 -61°; C3-C4-C5-C6 -60°; C4-C5-C6-C7 180° | 0.66 |
| 4 | H10-O1-C2-C3 -179°; O1-C2-C3-C4 180°; C2-C3-C4-C5 176°; C3-C4-C5-C6 65°; C4-C5-C6-C7 175° | 0.88 |
| 5 | H10-O1-C2-C3 -63°; O1-C2-C3-C4 -178°; C2-C3-C4-C5 -180°; C3-C4-C5-C6 -175°; C4-C5-C6-C7 -65° | 0.95 |

CCC[Si](C)(C)[C@@H]1CCN[C@@H]1C(C)(C)[C@@](Br)(Cc1nnno1)NN:

| conformer | shape | energy above the lowest (kcal/mol) |
| --- | --- | --- |
| 1 | C1-C2-C3-Si4 -176°; C2-C3-Si4-C5 63°; C3-Si4-C7-C8 -52°; N10-C11-C12-C13 -73°; C11-C12-C15-Br16 51°; hydrogen bond N23-H···N10 1.85 Å | 0.00 |
| 2 | C1-C2-C3-Si4 -179°; C2-C3-Si4-C5 65°; C3-Si4-C7-C8 63°; N10-C11-C12-C13 174°; C11-C12-C15-Br16 161°; hydrogen bond N23-H···N19 2.02 Å | 1.12 |
| 3 | C1-C2-C3-Si4 -61°; C2-C3-Si4-C5 -167°; C3-Si4-C7-C8 -55°; N10-C11-C12-C13 176°; C11-C12-C15-Br16 161°; hydrogen bond N23-H···N19 2.01 Å | 1.72 |
| 4 | C1-C2-C3-Si4 -87°; C2-C3-Si4-C5 39°; C3-Si4-C7-C8 -61°; N10-C11-C12-C13 57°; C11-C12-C15-Br16 -180° | 4.67 |
| 5 | C1-C2-C3-Si4 179°; C2-C3-Si4-C5 170°; C3-Si4-C7-C8 -173°; N10-C11-C12-C13 -77°; C11-C12-C15-Br16 -85° | 5.53 |